**Computed effects of one substituent (gas phase, 298.15 K, machine-learned potential, ±2 kJ/mol)**

Bond dissociation enthalpy

| substituent | molecule | product | bond dissociation enthalpy (kJ/mol) |
| --- | --- | --- | --- |
| methylsulfonyl | CC(C)CC(C)CS(C)(=O)=O | C[C](CC(C)C)CS(C)(=O)=O + [H] | 393 |
| mercapto | CC(C)CC(C)CS | C[C](CS)CC(C)C + [H] | 397 |
| hydroxymethyl | CC(C)CC(C)CCO | C[C](CCO)CC(C)C + [H] | 399 |
| nitro | CC(C)CC(C)C[N+](=O)[O-] | C[C](CC(C)C)C[N+](=O)[O-] + [H] | 400 |
| trifluoromethyl | CC(C)CC(C)CC(F)(F)F | C[C](CC(C)C)CC(F)(F)F + [H] | 400 |
| isopropyl | CC(C)CC(C)CC(C)C | C[C](CC(C)C)CC(C)C + [H] | 401 |
| acetyl | CC(=O)CC(C)CC(C)C | C[C](CC(C)=O)CC(C)C + [H] | 403 |
| H | CC(C)CC(C)C | C[C](C)CC(C)C + [H] | 403 |
| phenyl | CC(C)CC(C)Cc1ccccc1 | C[C](Cc1ccccc1)CC(C)C + [H] | 404 |
| carboxy | CC(C)CC(C)CC(=O)O | C[C](CC(=O)O)CC(C)C + [H] | 405 |
| acetamido | CC(=O)NCC(C)CC(C)C | C[C](CNC(C)=O)CC(C)C + [H] | 406 |
| acetoxy | CC(=O)OCC(C)CC(C)C | C[C](COC(C)=O)CC(C)C + [H] | 409 |

| substituent | molecule | product | bond dissociation enthalpy (kJ/mol) |
| --- | --- | --- | --- |
| chloro | C#CCNC(=O)C(N)Cl | C#C[CH2] + [NH]C(=O)C(N)Cl | 351 |
| phenyl | C#CCNC(=O)C(N)c1ccccc1 | C#C[CH2] + [NH]C(=O)C(N)c1ccccc1 | 351 |
| ethynyl | C#CCNC(=O)C(N)C#C | C#C[CH2] + C#CC(N)C([NH])=O | 352 |
| cyclopropyl | C#CCNC(=O)C(N)C1CC1 | C#C[CH2] + [NH]C(=O)C(N)C1CC1 | 355 |
| vinyl | C#CCNC(=O)C(N)C=C | C#C[CH2] + C=CC(N)C([NH])=O | 357 |
| hydroxymethyl | C#CCNC(=O)C(N)CO | C#C[CH2] + [NH]C(=O)C(N)CO | 358 |
| methoxycarbonyl | C#CCNC(=O)C(N)C(=O)OC | C#C[CH2] + COC(=O)C(N)C([NH])=O | 358 |
| amino | C#CCNC(=O)C(N)N | C#C[CH2] + [NH]C(=O)C(N)N | 359 |
| benzyl | C#CCNC(=O)C(N)Cc1ccccc1 | C#C[CH2] + [NH]C(=O)C(N)Cc1ccccc1 | 359 |
| aminomethyl | C#CCNC(=O)C(N)CN | C#C[CH2] + [NH]C(=O)C(N)CN | 361 |
| hydroxy | C#CCNC(=O)C(N)O | C#C[CH2] + [NH]C(=O)C(N)O | 361 |
| acetamido | C#CCNC(=O)C(N)NC(C)=O | C#C[CH2] + CC(=O)NC(N)C([NH])=O | 363 |

Deprotonation enthalpy

| substituent | molecule | product | deprotonation enthalpy (kJ/mol) |
| --- | --- | --- | --- |
| nitro | O=[N+]([O-])c1ccc2c(O)c[nH]c2c1 | O=[N+]([O-])c1ccc2c(O)c[n-]c2c1 | 1396 |
| formyl | O=Cc1ccc2c(O)c[nH]c2c1 | O=Cc1ccc2c(O)c[n-]c2c1 | 1412 |
| trifluoromethyl | Oc1c[nH]c2cc(C(F)(F)F)ccc12 | Oc1c[n-]c2cc(C(F)(F)F)ccc12 | 1421 |
| acetyl | CC(=O)c1ccc2c(O)c[nH]c2c1 | CC(=O)c1ccc2c(O)c[n-]c2c1 | 1422 |
| carboxy | O=C(O)c1ccc2c(O)c[nH]c2c1 | O=C(O)c1ccc2c(O)c[n-]c2c1 | 1422 |
| chloro | Oc1c[nH]c2cc(Cl)ccc12 | Oc1c[n-]c2cc(Cl)ccc12 | 1436 |
| acetamido | CC(=O)Nc1ccc2c(O)c[nH]c2c1 | CC(=O)Nc1ccc2c(O)c[n-]c2c1 | 1438 |
| mercapto | Oc1c[nH]c2cc(S)ccc12 | Oc1c[n-]c2cc(S)ccc12 | 1439 |
| fluoro | Oc1c[nH]c2cc(F)ccc12 | Oc1c[n-]c2cc(F)ccc12 | 1446 |
| aminomethyl | NCc1ccc2c(O)c[nH]c2c1 | NCc1ccc2c(O)c[n-]c2c1 | 1451 |
| isopropyl | CC(C)c1ccc2c(O)c[nH]c2c1 | CC(C)c1ccc2c(O)c[n-]c2c1 | 1462 |
| methyl | Cc1ccc2c(O)c[nH]c2c1 | Cc1ccc2c(O)c[n-]c2c1 | 1465 |